Heats of reaction (computed, gas phase, 298.15 K, ±4 kJ/mol)

reaction,type,reaction enthalpy (kJ/mol),ΔG (kJ/mol)
O=C(NCS)c1cccc(F)c1 + ClCl = O=C(NCS)c1cc(F)ccc1Cl + Cl,chlorination of the aromatic ring,-108.5,-105.2
O=C(NCS)c1cccc(F)c1 + O[N+](=O)[O-] = O=C(NCS)c1cc(F)cc([N+](=O)[O-])c1 + O,nitration of the aromatic ring with nitric acid,-118.4,-112.2
O=C(NCS)c1cccc(F)c1 + O[N+](=O)[O-] = O=C(NCS)c1cc(F)ccc1[N+](=O)[O-] + O,nitration of the aromatic ring with nitric acid,-100.3,-94.3
O=C(NCS)c1cccc(F)c1 + ClCl = O=C(NCS)c1ccc(Cl)c(F)c1 + Cl,chlorination of the aromatic ring,-110.6,-108.0
O=C(NCS)c1cccc([N+](=O)[O-])c1 + ClCl = O=C(NCS)c1ccc(Cl)c([N+](=O)[O-])c1 + Cl,chlorination of the aromatic ring,-91.8,-89.4
O=C(NCS)c1cccc([N+](=O)[O-])c1 + O[N+](=O)[O-] = O=C(NCS)c1cccc([N+](=O)[O-])c1[N+](=O)[O-] + O,nitration of the aromatic ring with nitric acid,-68.2,-59.6
O=C(NCS)c1cccc([N+](=O)[O-])c1 + ClCl = O=C(NCS)c1cc(Cl)cc([N+](=O)[O-])c1 + Cl,chlorination of the aromatic ring,-114.6,-112.0
O=C(NCS)c1cccc([N+](=O)[O-])c1 + ClCl = O=C(NC(S)Cl)c1cccc([N+](=O)[O-])c1 + Cl,chlorination of a saturated carbon,-109.1,-107.2
O=C(NC[N+](=O)[O-])c1cccc(C2CC2)c1 + [H][H] = CC(C)c1cccc(C(=O)NC[N+](=O)[O-])c1,opening of the three-membered ring with hydrogen,-152.5,-119.4
O=C(NC[N+](=O)[O-])c1cccc(C2CC2)c1 + ClCl = O=C(NC[N+](=O)[O-])c1cc(Cl)cc(C2CC2)c1 + Cl,chlorination of the aromatic ring,-120.5,-117.9
O=C(NC[N+](=O)[O-])c1cccc(C2CC2)c1 + [H][H] = CCCc1cccc(C(=O)NC[N+](=O)[O-])c1,opening of the three-membered ring with hydrogen,-148.7,-117.2
O=C(NC[N+](=O)[O-])c1cccc(C2CC2)c1 + O = NC[N+](=O)[O-] + O=C(O)c1cccc(C2CC2)c1,hydrolysis of the C(=O)-N bond,14.1,5.5
O=C(NC[N+](=O)[O-])c1cccc(CO)c1 + 3 [H][H] = NCNC(=O)c1cccc(CO)c1 + 2 O,reduction of the nitro group with hydrogen,-445.3,-432.6
O=C(NC[N+](=O)[O-])c1cccc(CO)c1 + O = NC[N+](=O)[O-] + O=C(O)c1cccc(CO)c1,hydrolysis of the C(=O)-N bond,13.6,5.2
O=C(NC[N+](=O)[O-])c1cccc(CO)c1 + O[N+](=O)[O-] = O=C(NC[N+](=O)[O-])c1cc(CO)cc([N+](=O)[O-])c1 + O,nitration of the aromatic ring with nitric acid,-120.0,-114.0
O=C(NC[N+](=O)[O-])c1cccc(CO)c1 + O[N+](=O)[O-] = O=C(NC[N+](=O)[O-])c1cc(CO)ccc1[N+](=O)[O-] + O,nitration of the aromatic ring with nitric acid,-102.9,-96.8